Deprotonation enthalpies of C1COC23CCCNCCC2CCCC3C1 (calculated, gas phase, 298.15 K, ±0.6 kcal/mol)

{"ion_formed": "C1COC23CCC[N-]CCC2CCCC3C1", "atom": "N", "deprotonation_enthalpy_kcal_per_mol": 385.0}